Electron affinities of radicals (calculated, isolated molecules, 298.15 K, ±2 kJ/mol)

| radical | anion | electron affinity (kJ/mol) |
| --- | --- | --- |
| [CH2]S(=O)(=O)c1cc(C2CC2)cc([N+](=O)[O-])c1 | [CH2-]S(=O)(=O)c1cc(C2CC2)cc([N+](=O)[O-])c1 | 266 |
| O=S(=O)([N]c1ccnnc1)c1cc2c(c3ccccc13)CCS2 | O=S(=O)([N-]c1ccnnc1)c1cc2c(c3ccccc13)CCS2 | 387 |
| CCC(C)([CH]C(=O)c1cc[nH]n1)CCO | CCC(C)([CH-]C(=O)c1cc[nH]n1)CCO | 227 |
| CCC(C)(CCO)CC(=O)C1=N[N]C=C1 | CCC(C)(CCO)CC(=O)c1cc[n-]n1 | 390 |
| CP(C)[C]1C(=O)OCC1C=O | CP(C)[C-]1C(=O)OCC1C=O | 237 |
| CP(C)C1[C](C=O)COC1=O | CP(C)C1C(=O)OC[C-]1C=O | 233 |
| NCCC=CC[S] | NCCC=CC[S-] | 220 |
| Cc1cccc(C(=O)[CH]Cc2ccccc2)c1 | Cc1cccc(C(=O)[CH-]Cc2ccccc2)c1 | 209 |
| CC(C)CC(=O)C=C([O])C1CO1 | CC(C)CC(=O)C=C([O-])C1CO1 | 305 |
| [S]C1CCC(c2ccccc2)CC1 | [S-]C1CCC(c2ccccc2)CC1 | 217 |